Calculated electron affinities of radicals (gas phase, 298.15 K, ±0.5 kcal/mol)

radical: anion | electron affinity (kcal/mol)
[CH2]S(=O)(=O)CCCN: [CH2-]S(=O)(=O)CCCN | 53.9
CS(=O)(=O)[CH]CCN: CS(=O)(=O)[CH-]CCN | 47.4
CS(=O)(=O)CCC[NH]: CS(=O)(=O)CCC[NH-] | 35.4
[CH2]S(=O)(=O)CCCc1ccccc1: [CH2-]S(=O)(=O)CCCc1ccccc1 | 54.4
CS(=O)(=O)[CH]CCc1ccccc1: CS(=O)(=O)[CH-]CCc1ccccc1 | 47.1
[CH2]S(=O)(=O)CCO: [CH2-]S(=O)(=O)CCO | 58.9
CS(=O)(=O)[CH]CO: CS(=O)(=O)[CH-]CO | 54.6
CS(=O)(=O)CC[O]: CS(=O)(=O)CC[O-] | 63.0